# Tautomeric equilibria, computed (gas phase, 298.15 K, ±0.5 kcal/mol)

tautomer A: tautomer B | ΔH (A to B) (kcal/mol) | ΔG (A to B) (kcal/mol)
- COC(O)=CCC(C)CN: COC(=O)CCC(C)CN | -25.7 | -24.7
- COC(O)=CCC(C)Cl: COC(=O)CCC(C)Cl | -25.6 | -25.4
- COC(O)=CCC(C)F: COC(=O)CCC(C)F | -25.7 | -25.6
- COC(O)=CCC(C)N(C)C: COC(=O)CCC(C)N(C)C | -22.6 | -22.5
- COC(O)=CCC(C)N[N+](=O)[O-]: COC(=O)CCC(C)N[N+](=O)[O-] | -24.9 | -24.0
- COC(O)=CCC(C)O: COC(=O)CCC(C)O | -24.6 | -24.2
- COC(O)=CCC(C)OC(C)=O: COC(=O)CCC(C)OC(C)=O | -25.8 | -25.9
- C=C(O)OC(C)CC=C(O)OC: COC(=O)CCC(C)OC(C)=O | -52.0 | -52.2
- C=C(O)OC(C)CCC(=O)OC: COC(=O)CCC(C)OC(C)=O | -27.5 | -28.0
- COC(O)=CCC(C)c1ccccc1: COC(=O)CCC(C)c1ccccc1 | -26.2 | -25.8
- COC(C)CC=C(O)O: COC(C)CCC(=O)O | -21.4 | -22.0
- C=C(O)CCC(C)OC: COC(C)CCC(C)=O | -12.0 | -12.8
- COC(C)CC=C(C)O: COC(C)CCC(C)=O | -7.6 | -8.7
- COC(C)CC=CO: COC(C)CCC=O | -9.5 | -9.3
- COC(C)CCN=C(C)O: COC(C)CCNC(C)=O | -14.1 | -15.4
- C=C(O)NCCC(C)OC: COC(C)CCNC(C)=O | -24.7 | -25.6